**Geometry and vibrations of C=C(/C=C\[SiH3])CO, C5H10OSi (calculated, isolated molecules, Å, at the energy minimum)**

Harmonic vibrations (cm^-1): 74, 124, 184, 228, 254, 298, 342, 380, 413, 520, 593, 645, 693, 719, 751, 806, 860, 931, 935, 976, 983, 998, 1004, 1019, 1076, 1204, 1227, 1347, 1366, 1399, 1427, 1462, 1516, 1614, 1675, 2222, 2261, 2275, 3039, 3100, 3102, 3129, 3146, 3237, 3830
Zero-point energy: 3.681 eV
Entropy at 298.15 K (vibrations below 60 cm^-1 counted as 60): 375.2 J/(mol K)
Rotational constants (GHz): 3.587, 1.518, 1.141

17
C5H10OSi
C -0.87 -0.83 0.25
H -1.49 -2.84 0.46
C -1.22 0.61 0.50
O -0.20 1.31 1.21
H 2.38 1.90 0.34
H -2.64 -1.56 1.15
C -1.71 -1.80 0.65
C 1.38 -0.39 -0.86
H 0.02 0.79 1.99
C 0.39 -1.19 -0.41
H 2.20 -0.94 -1.32
H 0.49 2.28 -1.14
H 2.61 1.65 -2.01
H -2.18 0.67 1.03
Si 1.68 1.45 -0.87
H -1.33 1.14 -0.45
H 0.51 -2.26 -0.53